## Electron affinities of radicals (computed, isolated molecules, 298.15 K, machine-learned potential, ±2 kJ/mol)

radical                 anion                    electron affinity (kJ/mol)
O=C([CH]C(O)CC1CC1)OO   O=C([CH-]C(O)CC1CC1)OO   244
[O]OC(=O)CC(O)CC1CC1    O=C(CC(O)CC1CC1)O[O-]    247
[O]C(CC(=O)OO)CC1CC1    O=C(CC([O-])CC1CC1)OO    252
[O]OC(=O)CC(O)CCl       O=C(CC(O)CCl)O[O-]       260
O=C([CH]C(O)CCl)OO      O=C([CH-]C(O)CCl)OO      266
NCCC([O])C[N+](=O)[O-]  NCCC([O-])C[N+](=O)[O-]  278
[O]C(CCl)CC(=O)OO       O=C(CC([O-])CCl)OO       292